Conformers, calculated (isolated molecules, atoms numbered as in the SMILES, hydrogens last, machine-learned potential, ±0.4 kJ/mol)

**CN(C)c1ncnc2cncnc12**

conformer: shape; ΔE (kJ/mol)
1: C1-N2-C4-N5 -160°; 0.0
2: C1-N2-C4-N5 -164°; 0.1

**CN(C)c1nn(C(=O)O)nc1[N+](=O)[O-]**

conformer: shape | ΔE (kJ/mol)
1: C1-N2-C4-N5 -2°; N5-N6-C7-O8 1°; N6-C7-O9-H21 0°; N10-C11-N12-O13 -22°; hydrogen bond O9-H···N10 2.01 Å | 0.0
2: C1-N2-C4-N5 -135°; N5-N6-C7-O8 -1°; N6-C7-O9-H21 180°; N10-C11-N12-O13 26° | 6.8
3: C1-N2-C4-N5 -2°; N5-N6-C7-O8 -179°; N6-C7-O9-H21 180°; N10-C11-N12-O13 -24° | 8.4
4: C1-N2-C4-N5 -15°; N5-N6-C7-O8 179°; N6-C7-O9-H21 0°; N10-C11-N12-O13 -48°; hydrogen bond O9-H···N5 1.98 Å | 8.9

**CN(C)c1nn[nH]c1CB(O)OCN**

1: C1-N2-C4-N5 -27°; N7-C8-C9-B10 145°; C8-C9-B10-O11 -57°; C9-B10-O11-H24 10°; C9-B10-O12-C13 -178° | 0.0
2: C1-N2-C4-N5 -111°; N7-C8-C9-B10 -140°; C8-C9-B10-O11 -117°; C9-B10-O11-H24 -180°; C9-B10-O12-C13 -161° | 3.9

**CN(C)c1nnc(Cc2c[nH]nn2)o1**

1: C1-N2-C4-N5 -12°; N6-C7-C8-C9 2°; C7-C8-C9-C10 -5° | 0.0
2: C1-N2-C4-N5 12°; N6-C7-C8-C9 102°; C7-C8-C9-C10 -42° | 4.1
3: C1-N2-C4-N5 -152°; N6-C7-C8-C9 -100°; C7-C8-C9-C10 37° | 4.1
4: C1-N2-C4-N5 153°; N6-C7-C8-C9 107°; C7-C8-C9-C10 -54° | 4.2

**CN(C)c1nnc(OCC2(C(=O)O)CCC2)c(C#N)n1**

1: C1-N2-C4-N5 163°; N6-C7-O8-C9 5°; C7-O8-C9-C10 175°; O8-C9-C10-C11 -69°; C9-C10-C11-O12 -22° | 0.0
2: C1-N2-C4-N5 162°; N6-C7-O8-C9 1°; C7-O8-C9-C10 178°; O8-C9-C10-C11 -63°; C9-C10-C11-O12 144° | 0.0
3: C1-N2-C4-N5 -10°; N6-C7-O8-C9 6°; C7-O8-C9-C10 173°; O8-C9-C10-C11 -68°; C9-C10-C11-O12 -23° | 1.6
4: C1-N2-C4-N5 -9°; N6-C7-O8-C9 -7°; C7-O8-C9-C10 -86°; O8-C9-C10-C11 73°; C9-C10-C11-O12 -103° | 2.3

**CN(C)c1nncc(C(=O)n2nncc2Cl)n1**

1: C1-N2-C4-N5 -167°; C7-C8-C9-O10 -36°; C8-C9-N11-N12 -30° | 0.0
2: C1-N2-C4-N5 9°; C7-C8-C9-O10 -34°; C8-C9-N11-N12 -30° | 0.1
3: C1-N2-C4-N5 -9°; C7-C8-C9-O10 134°; C8-C9-N11-N12 -22° | 4.0
4: C1-N2-C4-N5 -170°; C7-C8-C9-O10 -133°; C8-C9-N11-N12 22° | 4.2
5: C1-N2-C4-N5 -170°; C7-C8-C9-O10 25°; C8-C9-N11-N12 -135° | 7.0